Enthalpies of homolysis of C(CNNc1ccon1)=Nc1nnc[nH]1, calculated (gas phase, 298.15 K, machine-learned potential, ±0.6 kcal/mol)

bond: radicals formed; enthalpy of homolysis (kcal/mol)
C-H: [c]1conc1NNCC=Nc1nnc[nH]1 + [H]; 122.0
C-H: [c]1nnc(N=CCNNc2ccon2)[nH]1 + [H]; 118.8
C-H: [c]1cc(NNCC=Nc2nnc[nH]2)no1 + [H]; 117.9
C-H: [C](CNNc1ccon1)=Nc1nnc[nH]1 + [H]; 101.8
C-N: [N]=CCNNc1ccon1 + [c]1nnc[nH]1; 101.5
N-H: C1=NN=C(N=CCNNc2ccon2)[N]1 + [H]; 99.1
C-C: [CH]=Nc1nnc[nH]1 + [CH2]NNc1ccon1; 91.6
C-N: [NH]NCC=Nc1nnc[nH]1 + [c]1ccon1; 89.8
N-H: C(C[N]Nc1ccon1)=Nc1nnc[nH]1 + [H]; 80.7
N-H: C(CN[N]c1ccon1)=Nc1nnc[nH]1 + [H]; 76.3
C-H: [CH](C=Nc1nnc[nH]1)NNc1ccon1 + [H]; 76.0
N-N: [NH]CC=Nc1nnc[nH]1 + [NH]c1ccon1; 57.3
C-N: [CH2]C=Nc1nnc[nH]1 + [NH]Nc1ccon1; 51.5